Distorted molecules, calculated positions (Å) and forces (eV/Å, ±0.009). Atoms in the order of the SMILES, hydrogens last

C[S@](=O)C[C@H](CN)OC(F)(F)F:

Energy above the relaxed shape: 1.394 eV

atom,x (Å),y (Å),z (Å),Fx (eV/Å),Fy (eV/Å),Fz (eV/Å)
C1,-0.689,0.407,-3.494,-0.160,1.523,5.062
S2,0.636,0.086,-2.080,-0.575,-1.104,-2.631
O3,1.049,-1.341,-2.254,0.095,0.589,0.196
C4,-0.534,0.150,-0.798,1.207,4.790,2.068
C5,0.178,0.005,0.556,0.656,0.405,0.126
C6,0.535,-1.390,0.907,1.613,-2.644,-0.806
N7,1.423,-1.500,2.101,-3.540,4.753,0.472
O8,-0.670,0.454,1.609,-0.149,0.487,0.289
C9,-0.442,1.676,2.061,-0.033,1.881,2.071
F10,-0.498,2.675,1.171,-0.108,-0.539,-0.782
F11,0.731,1.943,2.732,-0.505,-1.326,-0.943
F12,-1.385,1.920,2.964,-0.372,-0.081,0.069
H13,-0.120,0.302,-4.325,1.267,-0.255,-2.683
H14,-0.946,1.476,-3.206,-0.137,-1.336,-0.966
H15,-1.469,-0.332,-3.305,0.122,0.267,-0.317
H16,-1.295,-0.511,-0.814,-2.491,-2.310,-0.656
H17,-0.969,1.258,-0.844,0.805,-2.244,0.108
H18,1.069,0.613,0.653,0.413,0.094,-0.554
H19,-0.405,-2.009,0.981,0.810,0.503,-0.138
H20,1.199,-1.801,0.080,-1.286,0.424,0.599
H21,1.706,-2.382,2.256,1.223,-3.858,0.144
H22,0.780,-1.307,2.909,1.146,-0.018,-0.729

C#C/C(O)=C\C(=O)CCC#N:

Energy above the relaxed shape: 2.763 eV

atom,x (Å),y (Å),z (Å),Fx (eV/Å),Fy (eV/Å),Fz (eV/Å)
C1,1.832,0.658,-2.105,5.085,-4.670,-3.575
C2,1.141,1.179,-1.327,-4.887,4.420,3.445
C3,0.146,2.062,-0.728,-1.159,2.150,2.739
O4,0.150,3.513,-1.041,3.697,-4.392,-3.860
C5,-0.724,1.814,0.339,4.427,-2.533,-3.734
C6,-0.884,0.528,0.932,-0.317,-2.572,-1.634
O7,-1.695,0.289,1.773,-1.885,0.750,2.476
C8,-0.189,-0.704,0.400,0.589,-2.103,-1.189
C9,-0.569,-2.108,1.190,-5.413,4.663,-2.196
C10,0.000,-3.247,0.689,1.746,-0.091,0.095
N11,0.768,-4.006,0.323,1.075,-2.115,-1.005
H12,2.568,-0.112,-2.469,-1.290,1.603,0.192
H13,0.864,3.387,-1.874,-2.763,1.503,2.963
H14,-1.350,2.526,0.611,-2.531,3.264,1.341
H15,0.836,-0.492,0.647,0.929,-0.424,-0.412
H16,-0.294,-0.891,-0.720,0.208,0.571,1.468
H17,-1.752,-2.255,0.968,2.486,0.672,1.140
H18,-0.379,-1.777,2.163,0.000,-0.694,1.747